Computed positions (bohr) and forces (hartree/bohr, ±0.00018), distorted molecules. Atoms in the order of the SMILES, hydrogens last

# C#CCC[C@H](CO)C1CC1

Energy above the relaxed shape: 0.1805 hartree

atom x y z Fx Fy Fz
C1 -1.706 -0.403 6.506 0.1493 0.0364 -0.1079
C2 0.226 -0.040 5.121 -0.0787 -0.0180 0.0410
C3 2.322 0.168 3.222 0.0057 0.1489 0.1018
C4 2.047 -1.170 1.033 0.1884 -0.1513 -0.0413
C5 0.154 -1.160 -0.739 -0.1229 0.0245 0.0310
C6 0.275 -2.997 -2.733 -0.0445 -0.0289 -0.0756
O7 2.096 -2.643 -4.644 0.0349 -0.0133 0.0103
C8 -0.141 1.560 -1.564 0.0750 -0.0728 -0.0701
C9 -2.519 2.388 -2.733 -0.0832 -0.0280 -0.0883
C10 -1.673 3.219 -0.317 -0.0142 0.1646 0.0613
H11 -3.145 -0.988 7.510 -0.0643 -0.0215 0.0481
H12 2.458 2.466 2.627 -0.0060 -0.0535 0.0212
H13 4.082 -0.053 4.405 -0.0136 -0.0068 -0.0240
H14 4.180 -0.955 -0.280 -0.0555 0.0020 0.0377
H15 2.578 -3.341 1.745 -0.0216 0.0408 -0.0226
H16 -1.619 -1.910 0.607 0.0260 0.0256 -0.0394
H17 -1.514 -3.046 -4.020 0.0133 0.0022 0.0392
H18 0.456 -4.879 -1.942 0.0079 -0.0034 -0.0025
H19 1.835 -1.082 -5.473 -0.0063 0.0111 -0.0038
H20 1.659 2.053 -2.630 -0.0223 0.0065 0.0228
H21 -2.660 3.753 -4.504 0.0087 -0.0320 0.0434
H22 -4.171 0.773 -2.812 0.0434 0.0450 0.0033
H23 -0.999 5.478 -0.265 -0.0162 -0.0622 -0.0020
H24 -2.767 2.956 1.331 -0.0034 -0.0161 0.0165

# N#CCC(=O)CCC(=O)[SiH3]

Energy above the relaxed shape: 0.0169 hartree

atom x y z Fx Fy Fz
N1 -1.051 7.757 2.487 0.0000 0.0000 -0.0001
C2 0.095 6.461 1.153 -0.0001 0.0000 0.0001
C3 1.535 4.750 -0.461 0.0001 0.0002 0.0000
C4 1.877 2.142 0.721 -0.0009 0.0003 0.0014
O5 3.894 1.087 0.592 0.0006 -0.0003 -0.0005
C6 -0.392 0.954 1.989 0.0015 0.0001 0.0033
C7 -0.456 -1.868 1.488 -0.0006 0.0078 -0.0116
C8 -0.774 -2.275 -1.426 0.0055 -0.1534 0.1305
O9 -0.837 -0.688 -2.829 -0.0046 0.1378 -0.1146
Si10 -1.100 -5.834 -2.473 0.0004 0.0068 -0.0008
H11 3.383 5.540 -0.882 -0.0001 0.0000 -0.0001
H12 0.503 4.469 -2.226 0.0001 0.0003 0.0000
H13 -2.116 1.862 1.331 -0.0007 0.0005 0.0001
H14 -0.235 1.330 4.012 0.0000 0.0011 0.0000
H15 -1.992 -2.788 2.517 -0.0010 -0.0002 -0.0035
H16 1.295 -2.767 2.109 0.0000 -0.0001 -0.0032
H17 -3.755 -6.595 -2.094 -0.0003 -0.0002 0.0000
H18 -0.419 -5.900 -5.162 -0.0002 -0.0019 -0.0014
H19 0.547 -7.501 -0.963 0.0001 0.0009 0.0005

# CC(=O)O[SiH2]OC[Si](C)(C)C

Energy above the relaxed shape: 0.0728 hartree

atom x y z Fx Fy Fz
C1 -1.146 -3.273 -6.256 -0.1767 0.0292 -0.0069
C2 -0.924 -3.528 -3.596 0.0400 -0.0106 0.0346
O3 -2.312 -3.559 -1.787 -0.0045 0.0026 -0.0157
O4 1.590 -3.817 -3.376 0.0243 -0.0045 0.0313
Si5 2.872 -4.301 -0.509 0.0027 -0.0006 -0.0001
O6 2.762 -1.836 1.281 -0.0002 0.0007 0.0007
C7 0.666 -1.073 2.852 0.0000 0.0000 -0.0003
Si8 -0.101 2.345 2.171 0.0001 0.0002 0.0003
C9 -0.916 2.694 -1.242 0.0002 -0.0003 -0.0003
C10 -2.835 3.273 4.200 0.0003 -0.0001 0.0006
C11 2.744 4.282 2.933 -0.0004 0.0002 -0.0001
H12 -0.712 -1.593 -7.100 0.0318 0.0378 -0.0179
H13 -3.767 -2.804 -6.337 0.0661 -0.0117 -0.0021
H14 -1.296 -4.850 -7.360 0.0165 -0.0424 -0.0245
H15 5.532 -4.744 -1.121 0.0002 -0.0003 0.0005
H16 1.618 -6.495 0.644 -0.0002 -0.0001 0.0002
H17 1.234 -1.321 4.821 0.0000 -0.0001 0.0001
H18 -0.969 -2.288 2.513 -0.0001 0.0000 0.0002
H19 -1.238 4.675 -1.714 -0.0001 0.0000 -0.0001
H20 0.624 2.007 -2.431 0.0000 0.0001 0.0002
H21 -2.618 1.632 -1.712 0.0000 0.0001 0.0000
H22 -4.500 2.135 3.773 -0.0002 0.0000 -0.0001
H23 -3.332 5.251 3.902 -0.0001 0.0000 0.0000
H24 -2.401 3.034 6.203 0.0000 0.0001 -0.0005
H25 2.441 6.268 2.467 0.0001 -0.0002 0.0000
H26 3.215 4.168 4.936 0.0000 -0.0001 0.0001
H27 4.371 3.614 1.861 0.0003 0.0000 -0.0001

# FC(F)[C@H](Br)CCOc1ccccc1

Energy above the relaxed shape: 0.2651 hartree

atom x y z Fx Fy Fz
F1 5.430 4.438 -4.097 0.0241 0.0266 0.0124
C2 4.792 2.544 -5.692 0.0231 -0.0861 0.1984
F3 3.735 3.383 -7.434 -0.1005 0.0946 -0.1968
C4 2.821 1.049 -3.972 0.0695 -0.0257 -0.0637
Br5 2.137 -1.933 -5.911 -0.0037 -0.0244 -0.0128
C6 0.540 2.404 -3.632 -0.0956 -0.0199 0.0068
C7 -1.468 0.621 -1.893 0.1525 0.4041 0.1521
O8 0.123 0.428 0.315 -0.0282 -0.0204 0.0369
C9 -1.098 -0.679 2.532 -0.0966 0.0229 -0.2159
C10 -3.471 -1.718 2.259 -0.0600 -0.0287 0.0558
C11 -4.668 -3.030 4.605 0.1086 0.0796 -0.1028
C12 -3.130 -3.119 6.603 0.0576 -0.0116 0.0192
C13 -0.398 -2.454 6.614 -0.1373 0.0219 -0.1124
C14 0.203 -1.037 4.421 0.2166 -0.0165 0.2199
H15 6.361 1.469 -6.163 0.0371 -0.0213 -0.0050
H16 3.958 0.296 -2.501 -0.0060 0.0036 0.0270
H17 1.032 4.171 -2.821 -0.0084 0.0156 0.0215
H18 -0.697 2.852 -5.338 0.0296 -0.0096 0.0105
H19 -2.835 2.134 -1.498 -0.0133 -0.0213 -0.0024
H20 -1.850 -0.771 -2.520 -0.0945 -0.3198 -0.1494
H21 -4.725 -1.426 0.640 0.0114 -0.0027 0.0043
H22 -6.465 -3.560 4.463 -0.0698 -0.0232 0.0013
H23 -4.052 -3.914 8.140 -0.0026 -0.0149 0.0399
H24 0.452 -2.351 8.247 0.0547 -0.0003 0.0783
H25 2.448 -0.149 4.715 -0.0685 -0.0226 -0.0230

# C[Si](C)(C)c1ccc(-c2ccncc2)s1

Energy above the relaxed shape: 0.3730 hartree

atom x y z Fx Fy Fz
C1 -2.445 6.712 -0.157 -0.0068 -0.0396 0.0016
Si2 -1.132 4.343 -2.716 0.0137 0.0609 -0.0087
C3 2.194 5.647 -3.831 -0.0950 -0.1234 -0.0563
C4 -3.472 4.054 -5.357 -0.0496 0.0265 -0.0240
C5 -0.847 1.214 -1.603 0.0717 0.1033 0.1069
C6 -1.454 -0.944 -2.255 -0.1221 -0.0558 -0.1813
C7 -0.976 -2.899 -0.752 -0.2275 -0.2193 -0.3066
C8 0.487 -2.636 0.791 0.2609 0.0390 0.3785
C9 1.286 -4.468 3.006 0.1071 0.1952 -0.0216
C10 3.376 -3.673 4.843 -0.0844 0.1761 -0.1707
C11 4.138 -5.218 6.379 0.1346 -0.1486 0.1778
N12 3.503 -7.801 6.785 -0.0789 0.0475 -0.0563
C13 1.367 -8.165 5.229 0.0838 -0.1539 0.1182
C14 0.697 -6.711 3.331 -0.1597 -0.1277 -0.0668
S15 0.966 0.621 1.469 -0.0078 0.0064 -0.0312
H16 -1.103 6.838 1.599 -0.0309 0.0007 -0.0339
H17 -4.382 5.702 0.303 0.0369 0.0267 0.0008
H18 -2.829 8.543 -1.123 0.0046 -0.0116 0.0134
H19 2.770 4.518 -5.465 0.0071 -0.0051 0.0087
H20 1.665 7.209 -4.587 -0.0242 0.1156 -0.0414
H21 3.361 5.700 -2.455 0.0845 0.0070 0.0914
H22 -2.774 3.045 -7.092 -0.0098 -0.0049 0.0226
H23 -5.582 3.424 -4.654 0.0566 0.0068 -0.0192
H24 -3.911 5.970 -6.320 0.0083 -0.0216 0.0219
H25 -2.626 -1.096 -4.380 0.0330 -0.0023 0.0654
H26 -1.265 -5.132 -1.711 -0.0025 0.0637 0.0348
H27 4.248 -1.541 4.640 -0.0243 -0.0600 0.0077
H28 5.853 -4.839 7.713 -0.0329 0.0045 -0.0266
H29 0.636 -10.480 5.577 0.0133 0.0772 -0.0180
H30 -1.084 -7.540 2.251 0.0403 0.0168 0.0128

# C=C[C@H](O)/C=C\Br

Energy above the relaxed shape: 0.2055 hartree

atom x y z Fx Fy Fz
C1 -1.776 0.449 -3.797 0.0657 -0.1069 0.1515
C2 -1.423 1.338 -1.309 0.0023 -0.1316 -0.0840
C3 -0.932 -0.484 0.917 0.1568 0.1955 -0.1114
O4 -2.390 -0.238 2.635 -0.2773 -0.0030 0.1452
C5 1.618 0.204 2.246 -0.0852 0.0497 -0.0054
C6 3.766 -0.535 1.449 0.0967 0.0608 0.1257
Br7 4.702 -2.646 -0.833 0.0201 -0.0508 -0.0602
H8 -1.053 -1.518 -4.549 -0.0212 0.0267 0.0356
H9 -2.013 1.310 -5.320 -0.0303 0.1010 -0.1206
H10 -1.586 3.174 -1.039 -0.0122 0.0835 0.0231
H11 -0.431 -2.090 0.637 0.0376 -0.2084 -0.0745
H12 -4.237 -0.803 1.818 0.0646 0.0244 0.0454
H13 1.234 1.612 3.767 0.0156 -0.0160 -0.0095
H14 5.374 0.192 3.135 -0.0334 -0.0247 -0.0608

# COC[C@H]1N[C@H]1Oc1ccccc1

Energy above the relaxed shape: 0.1983 hartree

atom x y z Fx Fy Fz
C1 -4.908 1.340 -3.039 0.0196 0.0295 0.0381
O2 -2.266 1.916 -3.001 -0.0302 -0.0635 -0.0767
C3 -1.499 3.590 -1.396 -0.1331 0.0825 0.0815
C4 0.973 4.120 -1.530 0.2203 0.0001 0.0170
N5 2.300 5.412 0.797 0.0130 -0.0339 -0.0413
C6 2.992 2.646 0.557 -0.0756 0.0660 -0.0157
O7 1.916 1.347 2.580 0.0128 -0.0071 -0.0226
C8 1.415 -1.229 2.087 0.1027 0.2660 -0.3533
C9 1.554 -2.155 -0.477 0.0143 -0.0400 -0.0098
C10 1.388 -4.822 -0.813 -0.0123 0.0225 0.0546
C11 0.918 -6.518 1.367 -0.0202 0.0985 0.0205
C12 0.419 -5.251 3.730 0.0399 0.0110 -0.0951
C13 0.941 -2.519 3.713 -0.1093 -0.3013 0.4184
H14 -6.080 3.021 -3.366 0.0055 0.0015 0.0050
H15 -5.166 0.158 -4.572 -0.0059 -0.0299 -0.0253
H16 -5.368 0.484 -1.195 -0.0050 0.0003 -0.0094
H17 -2.609 5.593 -1.620 0.0147 -0.0348 0.0001
H18 -2.070 3.076 0.590 0.0089 0.0039 -0.0079
H19 2.146 4.317 -3.441 -0.0374 -0.0005 0.0409
H20 3.867 6.372 0.075 -0.0212 -0.0053 0.0073
H21 4.777 2.184 -0.252 0.0120 -0.0092 0.0047
H22 2.079 -0.928 -2.089 -0.0115 -0.0111 0.0146
H23 1.313 -5.580 -2.643 0.0061 -0.0087 -0.0222
H24 0.241 -8.334 1.162 -0.0003 -0.0409 -0.0093
H25 -0.020 -6.342 5.325 -0.0067 -0.0036 0.0225
H26 0.955 -1.941 5.808 -0.0014 0.0078 -0.0368

# CC#CCC(=S)S(C)(=O)=O

Energy above the relaxed shape: 0.0836 hartree

atom x y z Fx Fy Fz
C1 -2.530 3.024 -5.981 -0.0162 -0.0114 0.0453
C2 -1.351 1.099 -4.302 -0.1385 0.1692 -0.1304
C3 0.141 -0.108 -3.433 0.1829 -0.1883 0.1654
C4 1.598 -1.961 -1.457 -0.0180 -0.0237 -0.1307
C5 1.984 -0.699 0.880 0.0507 0.0100 0.0511
S6 4.508 0.936 1.677 -0.0194 -0.0030 -0.0075
S7 -0.027 -1.871 3.285 -0.0482 -0.0639 0.0087
C8 0.486 -0.225 6.129 -0.0220 0.0668 -0.0542
O9 0.436 -4.610 3.718 0.0104 0.0558 -0.0087
O10 -2.558 -1.341 2.412 0.0092 0.0093 0.0022
H11 -4.517 2.780 -5.403 0.0001 0.0136 -0.0242
H12 -2.018 2.721 -7.882 -0.0075 -0.0148 -0.0238
H13 -1.916 4.968 -5.683 0.0000 -0.0036 0.0146
H14 3.429 -2.513 -2.605 -0.0298 0.0149 0.0338
H15 0.469 -3.821 -1.413 0.0129 0.0329 0.0079
H16 0.360 1.921 5.657 -0.0055 -0.0379 0.0082
H17 2.315 -0.459 6.639 0.0533 -0.0160 0.0263
H18 -0.955 -0.790 7.373 -0.0144 -0.0099 0.0159